Computed geometry and vibrations (gas phase, Å, at the energy minimum)

**C[S@@](=O)[C@@H]1C[N@@]1CF, C4H8FNOS**

Frequencies (harmonic, cm-1): 67, 97, 115, 217, 228, 251, 292, 299, 389, 435, 600, 691, 738, 813, 895, 940, 955, 1003, 1019, 1070, 1104, 1118, 1132, 1157, 1188, 1254, 1305, 1326, 1377, 1422, 1458, 1474, 1503, 1521, 3042, 3082, 3136, 3147, 3149, 3153, 3158, 3238
Zero-point energy: 326.3 kJ/mol
Entropy at 298.15 K (vibrations below 60 cm^-1 counted as 60): 390.1 J/(mol K)
Rotational constants (GHz): 3.552, 0.995, 0.906

16
C4H8FNOS
S -1.03 -1.24 -1.02
H 2.54 0.96 1.22
H -2.29 -2.37 0.62
H 1.40 1.57 -1.48
F 1.06 2.26 0.85
C 1.15 0.53 -1.32
H -0.77 1.10 -0.36
O -2.18 -0.85 -1.87
C -1.67 -1.47 0.64
C 1.46 0.95 1.10
H 0.96 0.64 2.02
N 1.12 0.05 0.05
H 1.52 -0.18 -2.04
H -2.28 -0.61 0.90
H -0.84 -1.59 1.33
C -0.14 0.26 -0.63

**C[S@@](=O)[C@@H]1C[N@]1CF, C4H8FNOS**

Frequencies (harmonic, cm-1): 77, 124, 135, 200, 213, 242, 296, 330, 400, 417, 607, 677, 718, 792, 912, 940, 954, 983, 1008, 1087, 1103, 1113, 1135, 1139, 1183, 1285, 1302, 1329, 1380, 1418, 1454, 1473, 1509, 1524, 3047, 3084, 3125, 3140, 3148, 3154, 3161, 3229
Zero-point energy: 326.3 kJ/mol
Entropy at 298.15 K (vibrations below 60 cm^-1 counted as 60): 385.2 J/(mol K)
Rotational constants (GHz): 2.828, 1.384, 1.138

16
C4H8FNOS
H -0.51 -2.35 0.71
H -0.67 2.59 1.04
C 0.41 -1.83 1.00
H 1.14 -2.55 1.35
H -0.77 1.54 -2.35
F 0.94 1.39 1.11
H 0.22 -1.09 1.78
N -0.93 1.03 -0.27
H -0.90 0.97 1.79
S 1.12 -1.04 -0.44
C -0.44 1.52 0.97
O 1.21 -2.09 -1.48
C -0.18 1.23 -1.50
H -1.08 -0.83 -1.36
C -0.37 -0.13 -0.92
H 0.81 1.64 -1.41

**C[S@@](=O)[C@H]1C[N@@]1CF, C4H8FNOS**

Frequencies (harmonic, cm-1): 84, 115, 177, 190, 220, 264, 290, 345, 414, 483, 540, 650, 699, 813, 913, 938, 968, 998, 1058, 1070, 1099, 1121, 1129, 1161, 1174, 1287, 1311, 1344, 1350, 1442, 1458, 1476, 1507, 1546, 3051, 3068, 3112, 3134, 3147, 3152, 3175, 3222
Zero-point energy: 327.2 kJ/mol
Entropy at 298.15 K (vibrations below 60 cm^-1 counted as 60): 382.0 J/(mol K)
Rotational constants (GHz): 2.325, 1.523, 1.198

16
C4H8FNOS
O 1.54 1.38 -0.34
H -0.10 0.48 -1.57
H -0.85 2.07 0.12
C -0.38 0.18 1.08
H -2.13 1.54 1.33
N -1.39 -0.04 0.05
H -1.86 0.29 -1.92
C 1.79 -1.20 0.26
F -0.80 -1.40 -1.69
H 2.87 -1.21 0.09
S 1.38 0.46 0.82
C -1.30 1.27 0.69
C -1.01 -0.08 -1.34
H 1.25 -1.44 -0.65
H 1.54 -1.90 1.06
H -0.54 -0.38 2.00